# Calculated conformers of C(=N/[C@H]1C[C@@H]2CCCN[C@@H]21)/[C@@H]1CCN[C@@H]2CCC[C@H]21 (isolated molecules, atoms numbered as in the SMILES, hydrogens last, from a machine-learned potential, ±0.4 kJ/mol)

{"conformer": "1", "shape": "C1-N2-C3-C4 178°; N2-C1-C11-C12 -107°", "relative_energy_kj_per_mol": 0.00}
{"conformer": "2", "shape": "C1-N2-C3-C4 163°; N2-C1-C11-C12 -97°", "relative_energy_kj_per_mol": 18.34}
{"conformer": "3", "shape": "C1-N2-C3-C4 76°; N2-C1-C11-C12 -117°", "relative_energy_kj_per_mol": 20.79}
{"conformer": "4", "shape": "C1-N2-C3-C4 174°; N2-C1-C11-C12 1°", "relative_energy_kj_per_mol": 21.71}
{"conformer": "5", "shape": "C1-N2-C3-C4 85°; N2-C1-C11-C12 22°", "relative_energy_kj_per_mol": 22.54}